## Bonds broken and formed, calculated (gas phase, 298.15 K, bond dissociation enthalpies in kJ/mol, ±2 kJ/mol)

C=CCC(C)N + S → C=CS + CC(C)N
Broken: C-C in C=CCC(C)N 424.1, S-H in S 380.5
Formed: C-S in C=CS 360.7, C-H in CC(C)N 427.9
ΔH = 804.6 - 788.6 = 16.0 kJ/mol

CC1CCN(C(C)(C)C)C(=O)C1 + Cl → CC(C)(C)Cl + CC1CCNC(=O)C1
Broken: C-N in CC1CCN(C(C)(C)C)C(=O)C1 358.8, Cl-H in Cl 431.1
Formed: C-Cl in CC(C)(C)Cl 357.3, N-H in CC1CCNC(=O)C1 449.8
ΔH = 789.9 - 807.1 = -17.2 kJ/mol

NCc1cccc(CCl)c1 + Cl → ClCc1cccc(CCl)c1 + N
Broken: C-N in NCc1cccc(CCl)c1 306.7, Cl-H in Cl 431.1
Formed: C-Cl in ClCc1cccc(CCl)c1 299.4, N-H in N 448.6
ΔH = 737.8 - 748.0 = -10.2 kJ/mol